## Electron affinities of radicals (calculated, gas phase, 298.15 K, ±2 kJ/mol)

radical: anion; electron affinity (kJ/mol)
Cc1ccc(C([O])(C#N)CC2CCC2)cc1: Cc1ccc(C([O-])(C#N)CC2CCC2)cc1; 299.3
COC(=O)[C](O)Br: COC(=O)[C-](O)Br; 145.9